Reaction enthalpies from bond strengths (computed, isolated molecules, 298.15 K, bond dissociation enthalpies in kcal/mol, ±0.5 kcal/mol):

C#CCOCC(F)(F)F + OO (hydrogen peroxide) -> OC(F)(F)F + C#CCOCO
Broken: C-C in C#CCOCC(F)(F)F 95.1, O-O in OO (hydrogen peroxide) 50.1
Formed: C-O in OC(F)(F)F 114.6, C-O in C#CCOCO 98.6
ΔH = 145.2 - 213.2 = -68.0 kcal/mol